# Computed geometry and vibrations (isolated molecules, Å, at the energy minimum)

## N#Cc1cc2ccc(C=O)cc2o1, C10H5NO2

18
C10H5NO2
N 3.0128 -1.3024 -4.0249
C 2.2961 -0.9470 -3.1877
C 1.4058 -0.4919 -2.1794
C 0.4392 0.4592 -2.2237
C -0.1302 0.4871 -0.9076
C -1.1442 1.2216 -0.2843
C -1.4112 0.9503 1.0455
C -0.6927 -0.0296 1.7527
C -1.0260 -0.2756 3.1734
O -0.4749 -1.0998 3.8652
C 0.3204 -0.7704 1.1514
C 0.5696 -0.4813 -0.1747
O 1.5137 -1.0839 -0.9517
H 0.1796 1.0533 -3.0816
H -1.7001 1.9745 -0.8237
H -2.1886 1.4975 1.5626
H -1.8338 0.3575 3.5806
H 0.8646 -1.5190 1.7079

Vibrational wavenumbers, cm⁻¹: 75, 107, 115, 189, 191, 262, 319, 356, 412, 429, 476, 512, 575, 607, 634, 648, 655, 761, 800, 817, 851, 853, 911, 957, 973, 991, 1018, 1135, 1150, 1156, 1222, 1273, 1295, 1336, 1389, 1421, 1458, 1522, 1596, 1631, 1664, 1756, 2288, 2940, 3182, 3209, 3221, 3271
Zero-point energy: 326.6 kJ/mol
Entropy at 298.15 K (vibrations below 60 cm^-1 counted as 60): 412.5 J/(mol K)
Rotational constants (GHz): 2.400, 0.437, 0.370

## N#Cc1cc2ccc(Cc3ccccc3)cc2o1, C16H11NO

29
C16H11NO
N 2.2573 -2.6370 5.4073
C 1.5127 -2.1422 4.6707
C 0.5810 -1.5390 3.7870
C -0.7294 -1.2313 3.9611
C -1.1520 -0.6418 2.7236
C -2.3485 -0.1124 2.2218
C -2.3506 0.3766 0.9312
C -1.1982 0.3601 0.1139
C -1.3097 0.9329 -1.2857
C -0.0642 0.8060 -2.1160
C 0.8914 1.8207 -2.1241
C 2.0633 1.6878 -2.8615
C 2.2937 0.5330 -3.6007
C 1.3463 -0.4854 -3.5997
C 0.1765 -0.3478 -2.8612
C -0.0091 -0.1624 0.5997
C -0.0275 -0.6494 1.8994
O 1.0413 -1.1983 2.5433
H -1.3018 -1.4067 4.8546
H -3.2447 -0.0876 2.8249
H -3.2638 0.7892 0.5222
H -1.5860 1.9865 -1.2029
H -2.1396 0.4363 -1.7934
H 0.7157 2.7204 -1.5480
H 2.7933 2.4848 -2.8596
H 3.2030 0.4283 -4.1752
H 1.5173 -1.3847 -4.1744
H -0.5578 -1.1435 -2.8606
H 0.8903 -0.1931 0.0022

Vibrational wavenumbers, cm⁻¹: 8, 31, 48, 77, 119, 147, 204, 254, 262, 307, 326, 403, 410, 422, 428, 476, 485, 567, 578, 600, 613, 629, 650, 651, 712, 751, 760, 800, 807, 842, 847, 852, 861, 881, 931, 949, 955, 973, 987, 989, 1007, 1020, 1050, 1100, 1134, 1152, 1156, 1173, 1199, 1207, 1225, 1237, 1256, 1299, 1330, 1334, 1355, 1363, 1386, 1458, 1483, 1489, 1529, 1535, 1594, 1632, 1634, 1655, 1669, 2284, 3032, 3072, 3171, 3171, 3175, 3188, 3197, 3203, 3209, 3210, 3268
Zero-point energy: 588.7 kJ/mol
Entropy at 298.15 K (vibrations below 60 cm^-1 counted as 60): 496.9 J/(mol K)
Rotational constants (GHz): 0.813, 0.219, 0.184

## N#Cc1cc2ccc(N)cc2o1, C9H6N2O

18
C9H6N2O
N 3.8724 0.6340 -3.3714
C 3.0506 0.5574 -2.5581
C 2.0594 0.4868 -1.5476
C 1.9613 1.1311 -0.3574
C 0.7410 0.6669 0.2341
C 0.0412 0.9123 1.4216
C -1.1493 0.2493 1.6350
C -1.6714 -0.6668 0.6939
N -2.9071 -1.2589 0.9386
C -0.9883 -0.9240 -0.4908
C 0.2006 -0.2403 -0.6795
O 1.0009 -0.3592 -1.7741
H 2.6701 1.8406 0.0311
H 0.4195 1.6060 2.1585
H -1.7108 0.4327 2.5415
H -3.0716 -2.1188 0.4438
H -3.1522 -1.3339 1.9109
H -1.3662 -1.6153 -1.2301

Vibrational wavenumbers, cm⁻¹: 81, 128, 168, 251, 294, 312, 330, 412, 430, 434, 471, 553, 575, 589, 637, 653, 656, 753, 787, 814, 845, 848, 852, 949, 959, 984, 1105, 1144, 1157, 1190, 1234, 1294, 1337, 1347, 1391, 1479, 1542, 1600, 1639, 1663, 1682, 2281, 3180, 3204, 3206, 3267, 3575, 3680
Zero-point energy: 346.7 kJ/mol
Entropy at 298.15 K (vibrations below 60 cm^-1 counted as 60): 395.1 J/(mol K)
Rotational constants (GHz): 3.234, 0.536, 0.460

## N#Cc1cc2ccc(S)cc2o1, C9H5NOS

17
C9H5NOS
N -2.0005 -3.3654 -3.0504
C -1.6074 -2.5892 -2.2857
C -1.1535 -1.6397 -1.3350
C -1.7485 -1.1563 -0.2156
C -0.8180 -0.2168 0.3397
C -0.7898 0.6228 1.4592
C 0.3267 1.4087 1.6635
C 1.4218 1.3775 0.7741
S 2.7770 2.4332 1.1614
C 1.4148 0.5523 -0.3430
C 0.2811 -0.2237 -0.5212
O 0.0858 -1.0927 -1.5504
H -2.7190 -1.4386 0.1519
H -1.6190 0.6592 2.1508
H 0.3703 2.0649 2.5217
H 3.5386 2.0939 0.1174
H 2.2398 0.5099 -1.0383

Vibrational wavenumbers, cm⁻¹: 73, 118, 131, 148, 233, 252, 309, 347, 405, 423, 472, 502, 574, 612, 647, 647, 709, 754, 814, 841, 849, 860, 921, 949, 968, 976, 1091, 1149, 1155, 1224, 1263, 1295, 1328, 1373, 1456, 1509, 1594, 1628, 1662, 2284, 2719, 3188, 3208, 3212, 3269
Zero-point energy: 299.9 kJ/mol
Entropy at 298.15 K (vibrations below 60 cm^-1 counted as 60): 411.4 J/(mol K)
Rotational constants (GHz): 2.909, 0.408, 0.358

## N#Cc1ccc2cc(C#N)oc2c1, C10H4N2O

17
C10H4N2O
N 4.4976 -1.1069 -0.4569
C 3.3653 -0.9226 -0.2987
C 1.9622 -0.6993 -0.1007
C 1.1911 -1.7064 0.5160
C -0.1629 -1.5354 0.7257
C -0.7507 -0.3351 0.3100
C -2.0757 0.2135 0.3423
C -1.9738 1.4387 -0.2308
C -2.9611 2.4312 -0.4669
N -3.7839 3.2257 -0.6480
O -0.6983 1.7322 -0.6313
C 0.0437 0.6422 -0.2971
C 1.4011 0.5032 -0.5217
H 1.6807 -2.6187 0.8222
H -0.7491 -2.3097 1.1980
H -2.9766 -0.2269 0.7308
H 1.9904 1.2743 -0.9928

Vibrational wavenumbers, cm⁻¹: 71, 108, 128, 161, 255, 265, 368, 383, 408, 474, 480, 509, 547, 586, 639, 656, 657, 747, 759, 823, 842, 856, 894, 948, 977, 984, 1135, 1152, 1158, 1228, 1286, 1298, 1332, 1374, 1457, 1520, 1594, 1626, 1668, 2282, 2288, 3205, 3219, 3228, 3271
Zero-point energy: 298.1 kJ/mol
Entropy at 298.15 K (vibrations below 60 cm^-1 counted as 60): 408.4 J/(mol K)
Rotational constants (GHz): 2.870, 0.423, 0.369

## N#Cc1ccc2cc(Cc3ccccc3)oc2c1, C16H11NO

29
C16H11NO
N 2.2013 -0.3510 -6.6898
C 1.8133 -0.1661 -5.6138
C 1.3341 0.0705 -4.2835
C 0.9348 1.3706 -3.9218
C 0.4701 1.6420 -2.6469
C 0.4048 0.5956 -1.7238
C -0.0012 0.4621 -0.3503
C 0.1788 -0.8412 -0.0296
C -0.0519 -1.6165 1.2198
C -0.5763 -0.7448 2.3282
C -1.9469 -0.5525 2.4894
C -2.4313 0.2821 3.4905
C -1.5465 0.9355 4.3413
C -0.1769 0.7503 4.1863
C 0.3036 -0.0850 3.1840
O 0.6711 -1.5652 -1.0887
C 0.8076 -0.6847 -2.1184
C 1.2764 -0.9911 -3.3797
H 0.9980 2.1566 -4.6596
H 0.1658 2.6427 -2.3770
H -0.3748 1.2244 0.3101
H 0.8873 -2.0873 1.5172
H -0.7536 -2.4251 1.0047
H -2.6373 -1.0599 1.8279
H -3.4970 0.4195 3.6072
H -1.9218 1.5816 5.1218
H 0.5162 1.2528 4.8459
H 1.3699 -0.2277 3.0645
H 1.5824 -1.9884 -3.6560

Vibrational wavenumbers, cm⁻¹: 20, 25, 48, 82, 119, 146, 197, 242, 259, 304, 334, 394, 410, 423, 449, 484, 486, 540, 588, 617, 621, 629, 642, 696, 712, 743, 760, 780, 812, 839, 844, 852, 860, 892, 931, 943, 957, 970, 984, 988, 1007, 1020, 1050, 1101, 1132, 1148, 1167, 1173, 1199, 1200, 1203, 1233, 1263, 1291, 1318, 1333, 1363, 1375, 1386, 1467, 1483, 1489, 1519, 1536, 1616, 1635, 1641, 1656, 1667, 2277, 3040, 3081, 3173, 3174, 3189, 3198, 3199, 3209, 3215, 3223, 3265
Zero-point energy: 589.4 kJ/mol
Entropy at 298.15 K (vibrations below 60 cm^-1 counted as 60): 495.4 J/(mol K)
Rotational constants (GHz): 1.609, 0.169, 0.162